**Bond dissociation enthalpy by substituent, calculated (gas phase, 298.15 K, ±2 kJ/mol)**

substituent	molecule	product	bond dissociation enthalpy (kJ/mol)
trifluoromethyl	CP(C)(=O)CC(=O)CC(F)(F)F	CP(C)(=O)[CH]C(=O)CC(F)(F)F + [H]	407.1
aminomethyl	CP(C)(=O)CC(=O)CCN	CP(C)(=O)[CH]C(=O)CCN + [H]	405.0
nitro	CP(C)(=O)CC(=O)C[N+](=O)[O-]	CP(C)(=O)[CH]C(=O)C[N+](=O)[O-] + [H]	409.0
methoxy	COCC(=O)CP(C)(C)=O	COCC(=O)[CH]P(C)(C)=O + [H]	404.6
benzyl	CP(C)(=O)CC(=O)CCc1ccccc1	CP(C)(=O)[CH]C(=O)CCc1ccccc1 + [H]	408.7
H	CC(=O)CP(C)(C)=O	CC(=O)[CH]P(C)(C)=O + [H]	403.9
acetamido	CC(=O)NCC(=O)CP(C)(C)=O	CC(=O)NCC(=O)[CH]P(C)(C)=O + [H]	417.4
hydroxymethyl	CP(C)(=O)CC(=O)CCO	CP(C)(=O)[CH]C(=O)CCO + [H]	407.9

substituent	molecule	product	bond dissociation enthalpy (kJ/mol)
cyclopropyl	CS(=O)(=O)CNC(=O)OCC1CC1	CS(=O)(=O)[CH]NC(=O)OCC1CC1 + [H]	391.3
methoxy	COCOC(=O)NCS(C)(=O)=O	COCOC(=O)N[CH]S(C)(=O)=O + [H]	401.2
ethyl	CCCOC(=O)NCS(C)(=O)=O	CCCOC(=O)N[CH]S(C)(=O)=O + [H]	391.5
carboxy	CS(=O)(=O)CNC(=O)OCC(=O)O	CS(=O)(=O)[CH]NC(=O)OCC(=O)O + [H]	401.0
acetoxy	CC(=O)OCOC(=O)NCS(C)(=O)=O	CC(=O)OCOC(=O)N[CH]S(C)(=O)=O + [H]	402.9
benzyl	CS(=O)(=O)CNC(=O)OCCc1ccccc1	CS(=O)(=O)[CH]NC(=O)OCCc1ccccc1 + [H]	392.3
vinyl	C=CCOC(=O)NCS(C)(=O)=O	C=CCOC(=O)N[CH]S(C)(=O)=O + [H]	393.9
acetamido	CC(=O)NCOC(=O)NCS(C)(=O)=O	CC(=O)NCOC(=O)N[CH]S(C)(=O)=O + [H]	393.5
hydroxymethyl	CS(=O)(=O)CNC(=O)OCCO	CS(=O)(=O)[CH]NC(=O)OCCO + [H]	397.3
dimethylamino	CN(C)COC(=O)NCS(C)(=O)=O	CN(C)COC(=O)N[CH]S(C)(=O)=O + [H]	391.9
methyl	CCOC(=O)NCS(C)(=O)=O	CCOC(=O)N[CH]S(C)(=O)=O + [H]	391.4
methylsulfonyl	CS(=O)(=O)CNC(=O)OCS(C)(=O)=O	CS(=O)(=O)[CH]NC(=O)OCS(C)(=O)=O + [H]	402.7
fluoro	CS(=O)(=O)CNC(=O)OCF	CS(=O)(=O)[CH]NC(=O)OCF + [H]	394.6
hydroxy	CS(=O)(=O)CNC(=O)OCO	CS(=O)(=O)[CH]NC(=O)OCO + [H]	393.2
chloro	CS(=O)(=O)CNC(=O)OCCl	CS(=O)(=O)[CH]NC(=O)OCCl + [H]	392.5
cyano	CS(=O)(=O)CNC(=O)OCC#N	CS(=O)(=O)[CH]NC(=O)OCC#N + [H]	395.9
aminomethyl	CS(=O)(=O)CNC(=O)OCCN	CS(=O)(=O)[CH]NC(=O)OCCN + [H]	392.0
H	COC(=O)NCS(C)(=O)=O	COC(=O)N[CH]S(C)(=O)=O + [H]	391.4
ethynyl	C#CCOC(=O)NCS(C)(=O)=O	C#CCOC(=O)N[CH]S(C)(=O)=O + [H]	398.7
carbamoyl	CS(=O)(=O)CNC(=O)OCC(N)=O	CS(=O)(=O)[CH]NC(=O)OCC(N)=O + [H]	396.4
trifluoromethyl	CS(=O)(=O)CNC(=O)OCC(F)(F)F	CS(=O)(=O)[CH]NC(=O)OCC(F)(F)F + [H]	396.5
mercapto	CS(=O)(=O)CNC(=O)OCS	CS(=O)(=O)[CH]NC(=O)OCS + [H]	391.7
formyl	CS(=O)(=O)CNC(=O)OCC=O	CS(=O)(=O)[CH]NC(=O)OCC=O + [H]	398.7
nitro	CS(=O)(=O)CNC(=O)OC[N+](=O)[O-]	CS(=O)(=O)[CH]NC(=O)OC[N+](=O)[O-] + [H]	399.6
tert-butyl	CC(C)(C)COC(=O)NCS(C)(=O)=O	CC(C)(C)COC(=O)N[CH]S(C)(=O)=O + [H]	392.6
bromo	CS(=O)(=O)CNC(=O)OCBr	CS(=O)(=O)[CH]NC(=O)OCBr + [H]	395.7
methylthio	CSCOC(=O)NCS(C)(=O)=O	CSCOC(=O)N[CH]S(C)(=O)=O + [H]	395.9
methoxycarbonyl	COC(=O)COC(=O)NCS(C)(=O)=O	COC(=O)COC(=O)N[CH]S(C)(=O)=O + [H]	399.5
amino	CS(=O)(=O)CNC(=O)OCN	CS(=O)(=O)[CH]NC(=O)OCN + [H]	397.5
isopropyl	CC(C)COC(=O)NCS(C)(=O)=O	CC(C)COC(=O)N[CH]S(C)(=O)=O + [H]	391.8
acetyl	CC(=O)COC(=O)NCS(C)(=O)=O	CC(=O)COC(=O)N[CH]S(C)(=O)=O + [H]	399.2
phenyl	CS(=O)(=O)CNC(=O)OCc1ccccc1	CS(=O)(=O)[CH]NC(=O)OCc1ccccc1 + [H]	395.7

substituent	molecule	product	bond dissociation enthalpy (kJ/mol)
4-methoxyphenyl	COc1ccc(C2CSCS2)cc1	COc1ccc(C2[CH]SCS2)cc1 + [H]	381.1
chloromethyl	ClCC1CSCS1	ClCC1[CH]SCS1 + [H]	393.0
formyl	O=CC1CSCS1	O=CC1[CH]SCS1 + [H]	382.0
cyclopropyl	C1SCC(C2CC2)S1	[CH]1SCSC1C1CC1 + [H]	382.3
propargyl	C#CCC1CSCS1	C#CCC1[CH]SCS1 + [H]	386.2
aminomethyl	NCC1CSCS1	NCC1[CH]SCS1 + [H]	379.2
carboxy	O=C(O)C1CSCS1	O=C(O)C1[CH]SCS1 + [H]	379.8
dimethylphosphino	CP(C)C1CSCS1	CP(C)C1[CH]SCS1 + [H]	374.4
difluoromethyl	FC(F)C1CSCS1	FC(F)C1[CH]SCS1 + [H]	384.5
2-oxopropyl	CC(=O)CC1CSCS1	CC(=O)CC1[CH]SCS1 + [H]	388.9
4-cyanophenyl	N#Cc1ccc(C2CSCS2)cc1	N#Cc1ccc(C2[CH]SCS2)cc1 + [H]	380.1
2-thienyl	c1csc(C2CSCS2)c1	[CH]1SCSC1c1cccs1 + [H]	381.9
H	C1CSCS1	[CH]1CSCS1 + [H]	382.3
2-furyl	c1coc(C2CSCS2)c1	[CH]1SCSC1c1ccco1 + [H]	386.8
methoxycarbonyl	COC(=O)C1CSCS1	COC(=O)C1[CH]SCS1 + [H]	379.8
fluoro	FC1CSCS1	FC1[CH]SCS1 + [H]	376.8
4-nitrophenyl	O=[N+]([O-])c1ccc(C2CSCS2)cc1	O=[N+]([O-])c1ccc(C2[CH]SCS2)cc1 + [H]	380.1
silyl	[SiH3]C1CSCS1	[SiH3]C1[CH]SCS1 + [H]	379.0
propynyl	CC#CC1CSCS1	CC#CC1[CH]SCS1 + [H]	386.0
vinyl	C=CC1CSCS1	C=CC1[CH]SCS1 + [H]	381.5
hydroxy	OC1CSCS1	OC1[CH]SCS1 + [H]	391.5
4-fluorophenyl	Fc1ccc(C2CSCS2)cc1	Fc1ccc(C2[CH]SCS2)cc1 + [H]	380.3
4-chlorophenyl	Clc1ccc(C2CSCS2)cc1	Clc1ccc(C2[CH]SCS2)cc1 + [H]	380.3
phenoxy	c1ccc(OC2CSCS2)cc1	[CH]1SCSC1Oc1ccccc1 + [H]	381.3
methylsulfonyl	CS(=O)(=O)C1CSCS1	CS(=O)(=O)C1[CH]SCS1 + [H]	372.3
tert-butyl	CC(C)(C)C1CSCS1	CC(C)(C)C1[CH]SCS1 + [H]	376.7
chloro	ClC1CSCS1	ClC1[CH]SCS1 + [H]	373.8
benzyl	c1ccc(CC2CSCS2)cc1	[CH]1SCSC1Cc1ccccc1 + [H]	380.9
fluoromethyl	FCC1CSCS1	FCC1[CH]SCS1 + [H]	391.2
dimethylamino	CN(C)C1CSCS1	CN(C)C1[CH]SCS1 + [H]	374.0
bromo	BrC1CSCS1	BrC1[CH]SCS1 + [H]	367.1
isopropenyl	C=C(C)C1CSCS1	C=C(C)C1[CH]SCS1 + [H]	379.9
2-hydroxyethyl	OCCC1CSCS1	OCCC1[CH]SCS1 + [H]	383.8
amino	NC1CSCS1	NC1[CH]SCS1 + [H]	390.0
phenyl	c1ccc(C2CSCS2)cc1	[CH]1SCSC1c1ccccc1 + [H]	380.5
acetoxy	CC(=O)OC1CSCS1	CC(=O)OC1[CH]SCS1 + [H]	378.7
ethyl	CCC1CSCS1	CCC1[CH]SCS1 + [H]	382.8
acetamido	CC(=O)NC1CSCS1	CC(=O)NC1[CH]SCS1 + [H]	395.4
nitro	O=[N+]([O-])C1CSCS1	O=[N+]([O-])C1[CH]SCS1 + [H]	371.6
trifluoromethyl	FC(F)(F)C1CSCS1	FC(F)(F)C1[CH]SCS1 + [H]	377.4